**Vibrations of NC(=O)CNS(=O)(=O)c1cccc(O)c1, C8H10N2O4S (computed, isolated molecules, harmonic)**

Harmonic vibrations (cm^-1): 26, 38, 56, 67, 110, 166, 224, 230, 234, 255, 296, 328, 343, 354, 382, 449, 457, 478, 507, 526, 539, 581, 601, 618, 651, 672, 695, 723, 795, 834, 890, 902, 905, 919, 990, 1013, 1019, 1098, 1104, 1112, 1152, 1179, 1198, 1206, 1248, 1288, 1314, 1331, 1346, 1390, 1417, 1475, 1490, 1500, 1514, 1634, 1640, 1654, 1774, 3057, 3117, 3172, 3203, 3213, 3222, 3517, 3604, 3740, 3840
Zero-point energy: 118.1 kcal/mol
Entropy at 298.15 K (vibrations below 60 cm^-1 counted as 60): 500.7 J/(mol K)
Rotational constants (GHz): 0.684, 0.514, 0.403